## Computed conformers of CC(=O)N[C@@H](C(=O)[C@H]1CCCO1)c1[nH]ccc1N (gas phase, atoms numbered as in the SMILES, hydrogens last, machine-learned potential, ±0.4 kJ/mol)

conformer,shape,energy above the lowest (kJ/mol)
1,C1-C2-N4-C5 -173°; C2-N4-C5-C6 59°; N4-C5-C6-O7 34°; C5-C6-C8-C9 -147°; N4-C5-C13-N14 125°; hydrogen bond N18-H···O7 2.17 Å,0.00
2,C1-C2-N4-C5 -175°; C2-N4-C5-C6 59°; N4-C5-C6-O7 37°; C5-C6-C8-C9 -156°; N4-C5-C13-N14 130°; hydrogen bond N18-H···O7 2.23 Å,1.12
3,C1-C2-N4-C5 179°; C2-N4-C5-C6 162°; N4-C5-C6-O7 21°; C5-C6-C8-C9 93°; N4-C5-C13-N14 -83°; hydrogen bond N18-H···O3 2.08 Å,6.83
4,C1-C2-N4-C5 -179°; C2-N4-C5-C6 57°; N4-C5-C6-O7 40°; C5-C6-C8-C9 -135°; N4-C5-C13-N14 -63°,6.85
5,C1-C2-N4-C5 -175°; C2-N4-C5-C6 158°; N4-C5-C6-O7 10°; C5-C6-C8-C9 74°; N4-C5-C13-N14 75°; hydrogen bond N14-H···O3 2.09 Å,8.78